# Conformers of O=Cc1ccncn1, computed (isolated molecules, atoms numbered as in the SMILES, hydrogens last, machine-learned potential, ±0.1 kcal/mol)

conformer: shape; ΔE (kcal/mol)
1: O1-C2-C3-C4 0°; 0.00
2: O1-C2-C3-C4 179°; 4.28